Isomers, computed (gas phase, 298.15 K, ±0.01 eV)

C12H14O2

isomer	relative enthalpy (eV)
CCc1cccc(/C=C/CC(=O)O)c1	0.000
CCc1cccc(/C=C\CC(=O)O)c1	0.041

C7H12O3

isomer	relative enthalpy (eV)
C=CO[C@@H](/C=C/CO)OC	0.000
C=CO[C@@H](/C=C\CO)OC	0.057